# Deprotonation enthalpies, computed (isolated molecules, 298.15 K, machine-learned potential, ±2 kJ/mol)

## C=CCc1ccc(CCO)cc1

ion formed: atom, deprotonation enthalpy (kJ/mol)
C=CCc1ccc(CC[O-])cc1: O, 1555

## Nc1nc2ccc(S)cc2[nH]1

Nc1nc2ccc(S)cc2[n-]1: N, 1401
Nc1nc2ccc([S-])cc2[nH]1: S, 1429
[NH-]c1nc2ccc(S)cc2[nH]1: N, 1442

## N#CC(N)CN

N#C[C-](N)CN: C, 1558
N#CC([NH-])CN: N, 1565
N#CC(N)C[NH-]: N, 1586